## Reaction enthalpies from bond strengths (computed, gas phase, 298.15 K, bond dissociation enthalpies in kJ/mol, from a machine-learned potential, ±2 kJ/mol)

NCC1COC(Cl)C1 + CCl (chloromethane) -> CC1(Cl)CC(CN)CO1 + Cl (hydrogen chloride)
Broken: C-H in NCC1COC(Cl)C1 403.7, C-Cl in CCl (chloromethane) 349.7
Formed: C-C in CC1(Cl)CC(CN)CO1 378.5, H-Cl in Cl (hydrogen chloride) 431.1
ΔH = 753.4 - 809.6 = -56.2 kJ/mol